# Enthalpies of homolysis, computed (gas phase, 298.15 K, from a machine-learned potential, ±0.4 kcal/mol)

## Fc1ccoc1

bond: radicals formed | enthalpy of homolysis (kcal/mol)
- C-F: fluorine atom, [F] + [c]1ccoc1 | 127.1
- C-H: Fc1[c]occ1 + hydrogen atom, [H] | 122.0
- C-H: Fc1[c]coc1 + hydrogen atom, [H] | 121.5
- C-H: Fc1c[c]oc1 + hydrogen atom, [H] | 119.8

## C#CCC(=O)F

- C-H: [C]#CCC(=O)F + hydrogen atom, [H] | 134.1
- C-F: C#CC[C]=O + fluorine atom, [F] | 120.7
- C-C: [C]#C + [CH2]C(=O)F | 117.9
- C-H: C#C[CH]C(=O)F + hydrogen atom, [H] | 85.5
- C-C: C#C[CH2] + O=[C]F | 82.1

## CON(C)C(=O)O

- O-H: CON(C)C([O])=O + hydrogen atom, [H] | 109.0
- C-O: CON(C)[C]=O + hydroxyl radical, [OH] | 107.0
- C-H: [CH2]ON(C)C(=O)O + hydrogen atom, [H] | 98.6
- C-H: [CH2]N(OC)C(=O)O + hydrogen atom, [H] | 95.7
- C-N: C[N]OC + O=[C]O | 75.5
- C-N: CO[N]C(=O)O + methyl radical, [CH3] | 72.8
- N-O: methoxy radical, C[O] + C[N]C(=O)O | 58.0
- C-O: methyl radical, [CH3] + CN([O])C(=O)O | 52.6

## NCCC(N)C(N)=O

- N-H: [NH]C(=O)C(N)CCN + hydrogen atom, [H] | 115.8
- C-N: NCCC(N)[C]=O + amino radical, [NH2] | 100.9
- N-H: [NH]C(CCN)C(N)=O + hydrogen atom, [H] | 100.1
- C-H: NC[CH]C(N)C(N)=O + hydrogen atom, [H] | 99.5
- N-H: [NH]CCC(N)C(N)=O + hydrogen atom, [H] | 99.3
- C-H: N[CH]CC(N)C(N)=O + hydrogen atom, [H] | 90.4
- C-N: amino radical, [NH2] + [CH2]CC(N)C(N)=O | 86.5
- C-C: [CH2]N + [CH2]C(N)C(N)=O | 84.3
- C-C: N[CH]CCN + N[C]=O | 83.7
- C-N: NCC[CH]C(N)=O + amino radical, [NH2] | 83.7
- C-H: NCC[C](N)C(N)=O + hydrogen atom, [H] | 82.8
- C-C: [CH2]CN + N[CH]C(N)=O | 75.0

## O=CCC(=O)C[N+](=O)[O-]

- C-H: O=CCC(=O)[CH][N+](=O)[O-] + hydrogen atom, [H] | 94.7
- C-H: O=C[CH]C(=O)C[N+](=O)[O-] + hydrogen atom, [H] | 91.0
- C-H: O=[C]CC(=O)C[N+](=O)[O-] + hydrogen atom, [H] | 90.2
- C-C: O=[C]CC=O + [CH2][N+](=O)[O-] | 80.7
- C-C: [CH2]C=O + O=[C]C[N+](=O)[O-] | 77.0
- C-C: formyl radical, [CH]=O + [CH2]C(=O)C[N+](=O)[O-] | 75.4
- C-N: [CH2]C(=O)CC=O + O=[N+][O-] | 51.1

## C=CCC1OC1C#N

- C-C: C=CCC1[CH]O1 + [C]#N | 121.7
- C-H: [CH]=CCC1OC1C#N + hydrogen atom, [H] | 111.4
- C-H: C=[C]CC1OC1C#N + hydrogen atom, [H] | 108.5
- C-H: C=CC[C]1OC1C#N + hydrogen atom, [H] | 103.2
- C-H: C=CCC1O[C]1C#N + hydrogen atom, [H] | 100.2
- C-C: vinyl radical, [CH]=C + [CH2]C1OC1C#N | 98.6
- C-H: C=C[CH]C1OC1C#N + hydrogen atom, [H] | 85.5
- C-C: allyl radical, [CH2]C=C + N#CC1[CH]O1 | 83.2